## Effects of one substituent, calculated (gas phase, 298.15 K, from a machine-learned potential, ±2 kJ/mol)

### Bond dissociation enthalpy

substituent: molecule, product, bond dissociation enthalpy (kJ/mol)
- bromo: BrC1CCN(Br)C1, BrC1[CH]CN(Br)C1 + [H], 405.2
- methylsulfonyl: CS(=O)(=O)C1CCN(Br)C1, CS(=O)(=O)C1[CH]CN(Br)C1 + [H], 407.8
- tert-butyl: CC(C)(C)C1CCN(Br)C1, CC(C)(C)C1[CH]CN(Br)C1 + [H], 408.5
- chloro: ClC1CCN(Br)C1, ClC1[CH]CN(Br)C1 + [H], 409.8
- methyl: CC1CCN(Br)C1, CC1[CH]CN(Br)C1 + [H], 410.0
- cyclopropyl: BrN1CCC(C2CC2)C1, BrN1C[CH]C(C2CC2)C1 + [H], 410.2
- vinyl: C=CC1CCN(Br)C1, C=CC1[CH]CN(Br)C1 + [H], 410.6
- isopropyl: CC(C)C1CCN(Br)C1, CC(C)C1[CH]CN(Br)C1 + [H], 410.7
- formyl: O=CC1CCN(Br)C1, O=CC1[CH]CN(Br)C1 + [H], 412.2
- acetyl: CC(=O)C1CCN(Br)C1, CC(=O)C1[CH]CN(Br)C1 + [H], 412.3
- hydroxy: OC1CCN(Br)C1, OC1[CH]CN(Br)C1 + [H], 412.6
- hydroxymethyl: OCC1CCN(Br)C1, OCC1[CH]CN(Br)C1 + [H], 412.9
- ethynyl: C#CC1CCN(Br)C1, C#CC1[CH]CN(Br)C1 + [H], 413.7
- carboxy: O=C(O)C1CCN(Br)C1, O=C(O)C1[CH]CN(Br)C1 + [H], 413.8
- methoxycarbonyl: COC(=O)C1CCN(Br)C1, COC(=O)C1[CH]CN(Br)C1 + [H], 414.8
- cyano: N#CC1CCN(Br)C1, N#CC1[CH]CN(Br)C1 + [H], 415.7
- fluoro: FC1CCN(Br)C1, FC1[CH]CN(Br)C1 + [H], 416.1
- methoxy: COC1CCN(Br)C1, COC1[CH]CN(Br)C1 + [H], 416.3
- acetoxy: CC(=O)OC1CCN(Br)C1, CC(=O)OC1[CH]CN(Br)C1 + [H], 416.7
- nitro: O=[N+]([O-])C1CCN(Br)C1, O=[N+]([O-])C1[CH]CN(Br)C1 + [H], 417.0

### Deprotonation enthalpy

substituent: molecule, product, deprotonation enthalpy (kJ/mol)
- cyano: N#CNC(C(=O)O)c1ccco1, N#CNC(C(=O)[O-])c1ccco1, 1346.1
- 4-pyridyl: O=C(O)C(Nc1ccncc1)c1ccco1, O=C([O-])C(Nc1ccncc1)c1ccco1, 1357.3
- carboxy: O=C(O)NC(C(=O)O)c1ccco1, O=C(O)NC(C(=O)[O-])c1ccco1, 1371.9
- chloromethyl: O=C(O)C(NCCl)c1ccco1, O=C([O-])C(NCCl)c1ccco1, 1381.6
- methoxymethyl: COCNC(C(=O)O)c1ccco1, COCNC(C(=O)[O-])c1ccco1, 1403.2
- cyclopropyl: O=C(O)C(NC1CC1)c1ccco1, O=C([O-])C(NC1CC1)c1ccco1, 1405.0
- H: NC(C(=O)O)c1ccco1, NC(C(=O)[O-])c1ccco1, 1411.7

### Proton affinity

substituent: molecule, product, proton affinity (kJ/mol)
- trifluoromethyl: COP(=O)(OC)OCC(F)(F)F, COP(=O)(OCC(F)(F)F)[OH+]C, 756.2
- chloro: COP(=O)(OC)OCCl, COP(=O)(OCCl)[OH+]C, 761.0
- H: COP(=O)(OC)OC, COP(=O)(OC)[OH+]C, 764.2
- 4-nitrophenyl: COP(=O)(OC)OCc1ccc([N+](=O)[O-])cc1, COP(=O)(OCc1ccc([N+](=O)[O-])cc1)[OH+]C, 769.8
- difluoromethyl: COP(=O)(OC)OCC(F)F, COP(=O)(OCC(F)F)[OH+]C, 773.2
- tert-butyl: COP(=O)(OC)OCC(C)(C)C, COP(=O)(OCC(C)(C)C)[OH+]C, 776.1
- trimethylsilyl: COP(=O)(OC)OC[Si](C)(C)C, COP(=O)(OC[Si](C)(C)C)[OH+]C, 781.3
- cyclopropyl: COP(=O)(OC)OCC1CC1, COP(=O)(OCC1CC1)[OH+]C, 781.5
- 4-pyridyl: COP(=O)(OC)OCc1ccncc1, COP(=O)(OCc1ccncc1)[OH+]C, 782.9
- ethynyl: C#CCOP(=O)(OC)OC, C#CCOP(=O)(OC)[OH+]C, 786.8
- vinyl: C=CCOP(=O)(OC)OC, C=CCOP(=O)(OC)[OH+]C, 788.7
- methoxy: COCOP(=O)(OC)OC, COCOP(=O)(OC)[OH+]C, 796.7
- chloromethyl: COP(=O)(OC)OCCCl, COP(=O)(OCCCl)[OH+]C, 797.0
- phenoxy: COP(=O)(OC)OCOc1ccccc1, COP(=O)(OCOc1ccccc1)[OH+]C, 802.7
- cyanomethyl: COP(=O)(OC)OCCC#N, COP(=O)(OCCC#N)[OH+]C, 805.2
- 4-methylphenyl: COP(=O)(OC)OCc1ccc(C)cc1, COP(=O)(OCc1ccc(C)cc1)[OH+]C, 812.4
- benzyl: COP(=O)(OC)OCCc1ccccc1, COP(=O)(OCCc1ccccc1)[OH+]C, 821.4
- hydroxymethyl: COP(=O)(OC)OCCO, COP(=O)(OCCO)[OH+]C, 822.4
- formyl: COP(=O)(OC)OCC=O, COP(=O)(OCC=O)[OH+]C, 823.1
- 4-aminophenyl: COP(=O)(OC)OCc1ccc(N)cc1, COP(=O)(OCc1ccc(N)cc1)[OH+]C, 824.9